# Computed bond strengths (isolated molecules, 298.15 K, some bonds left out, from a machine-learned potential, ±0.5 kcal/mol)

## OCc1nc(F)cs1

{"bond": "C-H", "radicals_formed": "O[CH]c1nc(F)cs1 + [H] (hydrogen atom)", "bond_dissociation_enthalpy_kcal_per_mol": 77.8}
{"bond": "C-O", "radicals_formed": "[OH] (hydroxyl radical) + [CH2]c1nc(F)cs1", "bond_dissociation_enthalpy_kcal_per_mol": 78.9}
{"bond": "C-C", "radicals_formed": "[CH2]O + Fc1cs[c]n1", "bond_dissociation_enthalpy_kcal_per_mol": 101.3}
{"bond": "O-H", "radicals_formed": "[O]Cc1nc(F)cs1 + [H] (hydrogen atom)", "bond_dissociation_enthalpy_kcal_per_mol": 105.5}
{"bond": "C-H", "radicals_formed": "OCc1nc(F)[c]s1 + [H] (hydrogen atom)", "bond_dissociation_enthalpy_kcal_per_mol": 120.9}
{"bond": "C-F", "radicals_formed": "OCc1n[c]cs1 + [F] (fluorine atom)", "bond_dissociation_enthalpy_kcal_per_mol": 127.2}

## COCCC(C)C(=O)O

{"bond": "C-C", "radicals_formed": "[CH2]COC + C[CH]C(=O)O", "bond_dissociation_enthalpy_kcal_per_mol": 83.2}
{"bond": "C-C", "radicals_formed": "COCC[CH]C(=O)O + [CH3] (methyl radical)", "bond_dissociation_enthalpy_kcal_per_mol": 83.3}
{"bond": "C-O", "radicals_formed": "[CH3] (methyl radical) + CC(CC[O])C(=O)O", "bond_dissociation_enthalpy_kcal_per_mol": 83.7}
{"bond": "C-O", "radicals_formed": "C[O] (methoxy radical) + [CH2]CC(C)C(=O)O", "bond_dissociation_enthalpy_kcal_per_mol": 86.7}
{"bond": "C-C", "radicals_formed": "[CH2]OC + [CH2]C(C)C(=O)O", "bond_dissociation_enthalpy_kcal_per_mol": 87.8}
{"bond": "C-H", "radicals_formed": "COCC[C](C)C(=O)O + [H] (hydrogen atom)", "bond_dissociation_enthalpy_kcal_per_mol": 90.2}
{"bond": "C-C", "radicals_formed": "C[CH]CCOC + O=[C]O", "bond_dissociation_enthalpy_kcal_per_mol": 92.0}
{"bond": "C-H", "radicals_formed": "CO[CH]CC(C)C(=O)O + [H] (hydrogen atom)", "bond_dissociation_enthalpy_kcal_per_mol": 95.2}
{"bond": "C-H", "radicals_formed": "[CH2]OCCC(C)C(=O)O + [H] (hydrogen atom)", "bond_dissociation_enthalpy_kcal_per_mol": 96.2}
{"bond": "C-H", "radicals_formed": "COC[CH]C(C)C(=O)O + [H] (hydrogen atom)", "bond_dissociation_enthalpy_kcal_per_mol": 99.7}
{"bond": "C-H", "radicals_formed": "[CH2]C(CCOC)C(=O)O + [H] (hydrogen atom)", "bond_dissociation_enthalpy_kcal_per_mol": 102.2}
{"bond": "C-O", "radicals_formed": "COCCC(C)[C]=O + [OH] (hydroxyl radical)", "bond_dissociation_enthalpy_kcal_per_mol": 109.3}
{"bond": "O-H", "radicals_formed": "COCCC(C)C([O])=O + [H] (hydrogen atom)", "bond_dissociation_enthalpy_kcal_per_mol": 109.3}

## NCc1ccc(F)s1

{"bond": "C-N", "radicals_formed": "[NH2] (amino radical) + [CH2]c1ccc(F)s1", "bond_dissociation_enthalpy_kcal_per_mol": 70.7}
{"bond": "C-H", "radicals_formed": "N[CH]c1ccc(F)s1 + [H] (hydrogen atom)", "bond_dissociation_enthalpy_kcal_per_mol": 79.2}
{"bond": "C-C", "radicals_formed": "[CH2]N + Fc1cc[c]s1", "bond_dissociation_enthalpy_kcal_per_mol": 101.1}
{"bond": "N-H", "radicals_formed": "[NH]Cc1ccc(F)s1 + [H] (hydrogen atom)", "bond_dissociation_enthalpy_kcal_per_mol": 101.2}
{"bond": "C-H", "radicals_formed": "NCc1[c]cc(F)s1 + [H] (hydrogen atom)", "bond_dissociation_enthalpy_kcal_per_mol": 115.2}
{"bond": "C-H", "radicals_formed": "NCc1c[c]c(F)s1 + [H] (hydrogen atom)", "bond_dissociation_enthalpy_kcal_per_mol": 117.5}
{"bond": "C-F", "radicals_formed": "NCc1cc[c]s1 + [F] (fluorine atom)", "bond_dissociation_enthalpy_kcal_per_mol": 124.1}

## C=Cn1ccc(N(NC(O)c2coc(C(CO)NO)n2)C(N)=O)n1

{"bond": "C-N", "radicals_formed": "C=Cn1ccc(N(NC(O)c2coc([CH]CO)n2)C(N)=O)n1 + [NH]O", "bond_dissociation_enthalpy_kcal_per_mol": 57.0}
{"bond": "C-N", "radicals_formed": "C=Cn1ccc(N([NH])C(N)=O)n1 + O[CH]c1coc(C(CO)NO)n1", "bond_dissociation_enthalpy_kcal_per_mol": 57.4}
{"bond": "N-N", "radicals_formed": "C=Cn1ccc([N]C(N)=O)n1 + [NH]C(O)c1coc(C(CO)NO)n1", "bond_dissociation_enthalpy_kcal_per_mol": 62.9}
{"bond": "N-O", "radicals_formed": "C=Cn1ccc(N(NC(O)c2coc(C([NH])CO)n2)C(N)=O)n1 + [OH] (hydroxyl radical)", "bond_dissociation_enthalpy_kcal_per_mol": 64.0}
{"bond": "C-C", "radicals_formed": "C=Cn1ccc(N(NC(O)c2coc([CH]NO)n2)C(N)=O)n1 + [CH2]O", "bond_dissociation_enthalpy_kcal_per_mol": 71.3}
{"bond": "C-N", "radicals_formed": "C=Cn1ccc([N]NC(O)c2coc(C(CO)NO)n2)n1 + N[C]=O", "bond_dissociation_enthalpy_kcal_per_mol": 73.4}
{"bond": "O-H", "radicals_formed": "C=Cn1ccc(N(NC(O)c2coc(C(CO)N[O])n2)C(N)=O)n1 + [H] (hydrogen atom)", "bond_dissociation_enthalpy_kcal_per_mol": 76.1}
{"bond": "N-H", "radicals_formed": "C=Cn1ccc(N(NC(O)c2coc(C(CO)[N]O)n2)C(N)=O)n1 + [H] (hydrogen atom)", "bond_dissociation_enthalpy_kcal_per_mol": 78.5}
{"bond": "C-H", "radicals_formed": "C=Cn1ccc(N(NC(O)c2coc([C](CO)NO)n2)C(N)=O)n1 + [H] (hydrogen atom)", "bond_dissociation_enthalpy_kcal_per_mol": 84.0}
{"bond": "C-H", "radicals_formed": "C=Cn1ccc(N(N[C](O)c2coc(C(CO)NO)n2)C(N)=O)n1 + [H] (hydrogen atom)", "bond_dissociation_enthalpy_kcal_per_mol": 86.1}
{"bond": "C-O", "radicals_formed": "C=Cn1ccc(N(N[CH]c2coc(C(CO)NO)n2)C(N)=O)n1 + [OH] (hydroxyl radical)", "bond_dissociation_enthalpy_kcal_per_mol": 87.6}
{"bond": "N-H", "radicals_formed": "C=Cn1ccc(N([N]C(O)c2coc(C(CO)NO)n2)C(N)=O)n1 + [H] (hydrogen atom)", "bond_dissociation_enthalpy_kcal_per_mol": 90.1}
{"bond": "C-N", "radicals_formed": "C=Cn1cc[c]n1 + NC(=O)[N]NC(O)c1coc(C(CO)NO)n1", "bond_dissociation_enthalpy_kcal_per_mol": 91.6}
{"bond": "C-N", "radicals_formed": "[CH]=C (vinyl radical) + NC(=O)N(NC(O)c1coc(C(CO)NO)n1)C1=N[N]C=C1", "bond_dissociation_enthalpy_kcal_per_mol": 95.1}
{"bond": "C-O", "radicals_formed": "[CH2]C(NO)c1nc(C(O)NN(C(N)=O)c2ccn(C=C)n2)co1 + [OH] (hydroxyl radical)", "bond_dissociation_enthalpy_kcal_per_mol": 95.3}
{"bond": "C-H", "radicals_formed": "C=Cn1ccc(N(NC(O)c2coc(C([CH]O)NO)n2)C(N)=O)n1 + [H] (hydrogen atom)", "bond_dissociation_enthalpy_kcal_per_mol": 95.6}
{"bond": "C-N", "radicals_formed": "C=Cn1ccc(N([C]=O)NC(O)c2coc(C(CO)NO)n2)n1 + [NH2] (amino radical)", "bond_dissociation_enthalpy_kcal_per_mol": 102.4}
{"bond": "C-C", "radicals_formed": "C=Cn1ccc(N(N[CH]O)C(N)=O)n1 + OCC(NO)c1n[c]co1", "bond_dissociation_enthalpy_kcal_per_mol": 105.5}
{"bond": "C-C", "radicals_formed": "C=Cn1ccc(N(NC(O)c2co[c]n2)C(N)=O)n1 + OC[CH]NO", "bond_dissociation_enthalpy_kcal_per_mol": 107.4}
{"bond": "O-H", "radicals_formed": "C=Cn1ccc(N(NC(O)c2coc(C(C[O])NO)n2)C(N)=O)n1 + [H] (hydrogen atom)", "bond_dissociation_enthalpy_kcal_per_mol": 108.2}
{"bond": "O-H", "radicals_formed": "C=Cn1ccc(N(NC([O])c2coc(C(CO)NO)n2)C(N)=O)n1 + [H] (hydrogen atom)", "bond_dissociation_enthalpy_kcal_per_mol": 108.4}
{"bond": "C-H", "radicals_formed": "C=[C]n1ccc(N(NC(O)c2coc(C(CO)NO)n2)C(N)=O)n1 + [H] (hydrogen atom)", "bond_dissociation_enthalpy_kcal_per_mol": 111.0}
{"bond": "N-H", "radicals_formed": "C=Cn1ccc(N(NC(O)c2coc(C(CO)NO)n2)C([NH])=O)n1 + [H] (hydrogen atom)", "bond_dissociation_enthalpy_kcal_per_mol": 113.6}
{"bond": "C-H", "radicals_formed": "[CH]=Cn1ccc(N(NC(O)c2coc(C(CO)NO)n2)C(N)=O)n1 + [H] (hydrogen atom)", "bond_dissociation_enthalpy_kcal_per_mol": 113.7}
{"bond": "C-H", "radicals_formed": "C=Cn1[c]cc(N(NC(O)c2coc(C(CO)NO)n2)C(N)=O)n1 + [H] (hydrogen atom)", "bond_dissociation_enthalpy_kcal_per_mol": 120.1}
{"bond": "C-H", "radicals_formed": "C=Cn1c[c]c(N(NC(O)c2coc(C(CO)NO)n2)C(N)=O)n1 + [H] (hydrogen atom)", "bond_dissociation_enthalpy_kcal_per_mol": 122.3}
{"bond": "C-H", "radicals_formed": "C=Cn1ccc(N(NC(O)c2[c]oc(C(CO)NO)n2)C(N)=O)n1 + [H] (hydrogen atom)", "bond_dissociation_enthalpy_kcal_per_mol": 122.5}

## CSc1n[nH]c(SC)n1

{"bond": "C-S", "radicals_formed": "CSc1n[nH]c([S])n1 + [CH3] (methyl radical)", "bond_dissociation_enthalpy_kcal_per_mol": 67.7}
{"bond": "C-S", "radicals_formed": "[CH3] (methyl radical) + CSc1nc([S])n[nH]1", "bond_dissociation_enthalpy_kcal_per_mol": 71.0}
{"bond": "N-H", "radicals_formed": "CSC1=NC(SC)=N[N]1 + [H] (hydrogen atom)", "bond_dissociation_enthalpy_kcal_per_mol": 90.3}
{"bond": "C-S", "radicals_formed": "C[S] + CSc1n[c]n[nH]1", "bond_dissociation_enthalpy_kcal_per_mol": 93.1}
{"bond": "C-S", "radicals_formed": "CSc1n[c][nH]n1 + C[S]", "bond_dissociation_enthalpy_kcal_per_mol": 93.5}
{"bond": "C-H", "radicals_formed": "[CH2]Sc1n[nH]c(SC)n1 + [H] (hydrogen atom)", "bond_dissociation_enthalpy_kcal_per_mol": 95.3}
{"bond": "C-H", "radicals_formed": "[CH2]Sc1nc(SC)n[nH]1 + [H] (hydrogen atom)", "bond_dissociation_enthalpy_kcal_per_mol": 96.2}

## C[Si](C)(C)C1CCC=CC1[SiH3]

{"bond": "C-Si", "radicals_formed": "C[Si](C)(C)C1[CH]C=CCC1 + [SiH3]", "bond_dissociation_enthalpy_kcal_per_mol": 66.6}
{"bond": "C-H", "radicals_formed": "C[Si](C)(C)C1CCC=C[C]1[SiH3] + [H] (hydrogen atom)", "bond_dissociation_enthalpy_kcal_per_mol": 79.1}
{"bond": "C-H", "radicals_formed": "C[Si](C)(C)C1C[CH]C=CC1[SiH3] + [H] (hydrogen atom)", "bond_dissociation_enthalpy_kcal_per_mol": 83.3}
{"bond": "C-Si", "radicals_formed": "C[Si](C)C + [SiH3]C1[CH]CCC=C1", "bond_dissociation_enthalpy_kcal_per_mol": 84.1}
{"bond": "C-H", "radicals_formed": "C[Si](C)(C)[C]1CCC=CC1[SiH3] + [H] (hydrogen atom)", "bond_dissociation_enthalpy_kcal_per_mol": 90.1}
{"bond": "Si-H", "radicals_formed": "C[Si](C)(C)C1CCC=CC1[SiH2] + [H] (hydrogen atom)", "bond_dissociation_enthalpy_kcal_per_mol": 92.1}
{"bond": "C-Si", "radicals_formed": "[CH3] (methyl radical) + C[Si](C)C1CCC=CC1[SiH3]", "bond_dissociation_enthalpy_kcal_per_mol": 92.4}
{"bond": "C-H", "radicals_formed": "C[Si](C)(C)C1[CH]CC=CC1[SiH3] + [H] (hydrogen atom)", "bond_dissociation_enthalpy_kcal_per_mol": 95.3}
{"bond": "C-H", "radicals_formed": "[CH2][Si](C)(C)C1CCC=CC1[SiH3] + [H] (hydrogen atom)", "bond_dissociation_enthalpy_kcal_per_mol": 101.1}
{"bond": "C-H", "radicals_formed": "C[Si](C)(C)C1CCC=[C]C1[SiH3] + [H] (hydrogen atom)", "bond_dissociation_enthalpy_kcal_per_mol": 108.9}
{"bond": "C-H", "radicals_formed": "C[Si](C)(C)C1CC[C]=CC1[SiH3] + [H] (hydrogen atom)", "bond_dissociation_enthalpy_kcal_per_mol": 109.4}

## ClCC1=NOCC1

{"bond": "C-Cl", "radicals_formed": "[Cl] (chlorine atom) + [CH2]C1=NOCC1", "bond_dissociation_enthalpy_kcal_per_mol": 68.9}
{"bond": "C-H", "radicals_formed": "ClCC1=NOC[CH]1 + [H] (hydrogen atom)", "bond_dissociation_enthalpy_kcal_per_mol": 84.6}
{"bond": "C-H", "radicals_formed": "Cl[CH]C1=NOCC1 + [H] (hydrogen atom)", "bond_dissociation_enthalpy_kcal_per_mol": 84.9}
{"bond": "C-H", "radicals_formed": "ClCC1=NO[CH]C1 + [H] (hydrogen atom)", "bond_dissociation_enthalpy_kcal_per_mol": 93.5}
{"bond": "C-C", "radicals_formed": "[CH2]Cl + [C]1=NOCC1", "bond_dissociation_enthalpy_kcal_per_mol": 103.1}

## O=[N+]([O-])CCOCc1nnon1

{"bond": "C-O", "radicals_formed": "[O]CC[N+](=O)[O-] + [CH2]c1nnon1", "bond_dissociation_enthalpy_kcal_per_mol": 75.2}
{"bond": "C-C", "radicals_formed": "[CH2][N+](=O)[O-] + [CH2]OCc1nnon1", "bond_dissociation_enthalpy_kcal_per_mol": 87.8}
{"bond": "C-O", "radicals_formed": "[CH2]C[N+](=O)[O-] + [O]Cc1nnon1", "bond_dissociation_enthalpy_kcal_per_mol": 87.8}
{"bond": "C-H", "radicals_formed": "O=[N+]([O-])CCO[CH]c1nnon1 + [H] (hydrogen atom)", "bond_dissociation_enthalpy_kcal_per_mol": 88.5}
{"bond": "C-H", "radicals_formed": "O=[N+]([O-])C[CH]OCc1nnon1 + [H] (hydrogen atom)", "bond_dissociation_enthalpy_kcal_per_mol": 94.8}
{"bond": "C-H", "radicals_formed": "O=[N+]([O-])[CH]COCc1nnon1 + [H] (hydrogen atom)", "bond_dissociation_enthalpy_kcal_per_mol": 100.3}
{"bond": "C-C", "radicals_formed": "[CH2]OCC[N+](=O)[O-] + [c]1nnon1", "bond_dissociation_enthalpy_kcal_per_mol": 111.0}